Computed conformers of CC#CCOC(=O)/C=C/c1ccc(Cl)cc1 (isolated molecules, atoms numbered as in the SMILES, hydrogens last, machine-learned potential, ±0.4 kJ/mol):

conformer,shape,ΔE (kJ/mol)
1,C3-C4-O5-C6 180°; C4-O5-C6-O7 0°; O5-C6-C8-C9 179°; C8-C9-C10-C11 -4°,0.00
2,C3-C4-O5-C6 180°; C4-O5-C6-O7 0°; O5-C6-C8-C9 -180°; C8-C9-C10-C11 3°,0.01
3,C3-C4-O5-C6 -82°; C4-O5-C6-O7 -2°; O5-C6-C8-C9 179°; C8-C9-C10-C11 0°,0.73
4,C3-C4-O5-C6 79°; C4-O5-C6-O7 3°; O5-C6-C8-C9 179°; C8-C9-C10-C11 171°,0.93
5,C3-C4-O5-C6 180°; C4-O5-C6-O7 0°; O5-C6-C8-C9 -1°; C8-C9-C10-C11 178°,2.20